Computed enthalpies of homolysis (isolated molecules, 298.15 K, some bonds left out, from a machine-learned potential, ±0.5 kcal/mol)

CN(C)C(N)(O)CC(F)F:

bond,radicals formed,enthalpy of homolysis (kcal/mol)
C-F,CN(C)C(N)(O)C[CH]F + [F] (fluorine atom),121.2
O-H,CN(C)C(N)([O])CC(F)F + [H] (hydrogen atom),105.4
N-H,CN(C)C([NH])(O)CC(F)F + [H] (hydrogen atom),103.6
C-H,CN(C)C(N)(O)C[C](F)F + [H] (hydrogen atom),102.2
C-H,CN(C)C(N)(O)[CH]C(F)F + [H] (hydrogen atom),101.5
C-C,[CH2]C(N)(O)N(C)C + F[CH]F,96.1
C-O,CN(C)[C](N)CC(F)F + [OH] (hydroxyl radical),95.9
C-H,[CH2]N(C)C(N)(O)CC(F)F + [H] (hydrogen atom),92.8
C-N,CN(C)[C](O)CC(F)F + [NH2] (amino radical),87.3
C-C,CN(C)[C](N)O + [CH2]C(F)F,87.2
C-N,[CH3] (methyl radical) + C[N]C(N)(O)CC(F)F,79.4
C-N,C[N]C + N[C](O)CC(F)F,79.1

C=Cn1c(NC(=O)C2(C=O)CCNCS2)cc(OC(F)(F)F)c1Br:

bond,radicals formed,enthalpy of homolysis (kcal/mol)
C-F,C=Cn1c(NC(=O)C2(C=O)CCNCS2)cc(O[C](F)F)c1Br + [F] (fluorine atom),128.5
C-H,C=Cn1c(NC(=O)C2(C=O)CCNCS2)[c]c(OC(F)(F)F)c1Br + [H] (hydrogen atom),121.6
C-N,C=Cn1[c]cc(OC(F)(F)F)c1Br + [NH]C(=O)C1(C=O)CCNCS1,115.7
C-O,C=Cn1c(Br)[c]cc1NC(=O)C1(C=O)CCNCS1 + [O]C(F)(F)F,114.5
C-H,[CH]=Cn1c(NC(=O)C2(C=O)CCNCS2)cc(OC(F)(F)F)c1Br + [H] (hydrogen atom),111.2
C-H,C=[C]n1c(NC(=O)C2(C=O)CCNCS2)cc(OC(F)(F)F)c1Br + [H] (hydrogen atom),107.5
C-H,C=Cn1c(NC(=O)C2(C=O)[CH]CNCS2)cc(OC(F)(F)F)c1Br + [H] (hydrogen atom),99.4
N-H,C=Cn1c(NC(=O)C2(C=O)CC[N]CS2)cc(OC(F)(F)F)c1Br + [H] (hydrogen atom),96.4
C-H,C=Cn1c(NC(=O)C2(C=O)C[CH]NCS2)cc(OC(F)(F)F)c1Br + [H] (hydrogen atom),96.2
C-H,C=Cn1c(NC(=O)C2([C]=O)CCNCS2)cc(OC(F)(F)F)c1Br + [H] (hydrogen atom),91.9
C-H,C=Cn1c(NC(=O)C2(C=O)CCN[CH]S2)cc(OC(F)(F)F)c1Br + [H] (hydrogen atom),91.1
C-Br,C=Cn1[c]c(OC(F)(F)F)cc1NC(=O)C1(C=O)CCNCS1 + [Br] (bromine atom),83.9
N-H,C=Cn1c([N]C(=O)C2(C=O)CCNCS2)cc(OC(F)(F)F)c1Br + [H] (hydrogen atom),83.6
C-N,[CH]=C (vinyl radical) + O=CC1(C(=O)NC2=CC(OC(F)(F)F)=C(Br)[N]2)CCNCS1,73.5
C-N,C=Cn1c([NH])cc(OC(F)(F)F)c1Br + O=[C]C1(C=O)CCNCS1,73.2
C-O,C=Cn1c(NC(=O)C2(C=O)CCNCS2)cc([O])c1Br + F[C](F)F,72.2
C-C,C=Cn1c(N[C]=O)cc(OC(F)(F)F)c1Br + O=C[C]1CCNCS1,70.5
C-C,C=Cn1c(NC(=O)[C]2CCNCS2)cc(OC(F)(F)F)c1Br + [CH]=O (formyl radical),69.6

CC(C)C(N)C(=O)OCO:

bond,radicals formed,enthalpy of homolysis (kcal/mol)
O-H,CC(C)C(N)C(=O)OC[O] + [H] (hydrogen atom),107.3
C-H,[CH2]C(C)C(N)C(=O)OCO + [H] (hydrogen atom),101.7
N-H,CC(C)C([NH])C(=O)OCO + [H] (hydrogen atom),101.2
C-O,[CH2]OC(=O)C(N)C(C)C + [OH] (hydroxyl radical),100.7
C-O,CC(C)C(N)[C]=O + [O]CO,98.6
C-H,CC(C)C(N)C(=O)O[CH]O + [H] (hydrogen atom),98.1
C-H,C[C](C)C(N)C(=O)OCO + [H] (hydrogen atom),97.0
C-C,[CH3] (methyl radical) + C[CH]C(N)C(=O)OCO,89.3
C-C,CC(C)[CH]N + O=[C]OCO,87.9
C-H,CC(C)[C](N)C(=O)OCO + [H] (hydrogen atom),83.0
C-N,CC(C)[CH]C(=O)OCO + [NH2] (amino radical),80.3
C-C,C[CH]C (isopropyl radical) + N[CH]C(=O)OCO,68.4